Proton affinities, calculated (isolated molecules, 298.15 K, ±2 kJ/mol)

CN(C)c1cscc1Cl

| ion formed | atom | proton affinity (kJ/mol) |
| --- | --- | --- |
| C[NH+](C)c1cscc1Cl | N | 930.4 |

CC(=O)C1CC(N)CCC1=O

| ion formed | atom | proton affinity (kJ/mol) |
| --- | --- | --- |
| CC(=O)C1CC([NH3+])CCC1=O | N | 950.8 |
| CC(=O)C1CC(N)CCC1=[OH+] | O | 898.7 |